Calculated geometry (isolated molecules, Å, at the energy minimum)

28
C13H13NO
C 0.0703 -1.5242 0.9356
C -1.6475 1.8403 -1.8213
H 1.3721 -2.4380 2.3735
H -2.2790 -3.1788 -0.8672
C 1.0917 3.7979 -0.0872
N -2.3765 0.9566 -1.9768
C 0.2509 2.5890 -0.4422
H -0.3141 2.3295 0.4561
C -0.7133 2.9370 -1.5790
C -1.4783 -3.0225 -0.1584
C -0.9607 -1.7457 0.0209
H 1.7831 3.6444 0.7590
H 2.0647 -0.3909 -0.5354
C 0.6432 -0.1373 1.1098
C 0.0573 -3.8811 1.4812
H 1.3558 -0.1513 1.9377
H -1.2732 3.8393 -1.3393
H 0.4579 -4.7074 2.0514
H -1.3726 -5.0869 0.4285
C -0.9699 -4.0941 0.5704
C 1.3485 0.3177 -0.1337
C 1.1760 1.4606 -0.8035
C 0.5729 -2.6008 1.6615
H -0.1563 3.1414 -2.4926
O 1.0484 4.8481 -0.6775
H 1.7602 1.6209 -1.7040
H -0.1515 0.5559 1.3867
H -1.3602 -0.9197 -0.5540
SMILES: N#CC[C@H](C=O)/C=C\Cc1ccccc1

19
C5H8N2O4
H 3.0752 0.5599 -1.2464
C 1.2614 0.7078 -1.6647
H -3.1540 1.0529 1.7734
N -1.1955 0.0017 -0.1133
H -0.7317 -1.3757 -1.5922
H -1.4425 0.7492 -0.7381
H -0.3221 -1.8579 0.0673
C -1.2803 0.2064 1.2343
H -2.1091 2.1850 0.9096
H -1.7632 1.7537 2.6018
O -0.7507 -0.5390 2.0376
H 2.8447 -2.4261 0.6160
C -0.3350 -1.0336 -0.6376
C -2.1246 1.3852 1.6474
O 1.9597 -2.2062 0.3138
C 1.0671 -0.5311 -0.8417
O 2.5111 1.1626 -1.7548
O 0.3387 1.2486 -2.2158
N 2.1507 -1.0432 -0.3965
SMILES: CC(=O)NC/C(=N\O)C(=O)O

25
C10H11NO3
C 1.4123 0.5500 0.1580
C -2.6743 -0.4525 -2.1789
C -2.5720 -1.0585 -3.3801
O -1.5434 -0.9456 -4.2127
O -0.5730 0.6180 -2.3491
N 3.0515 -1.3456 2.8707
H -0.9165 0.8772 2.5821
O -1.8412 0.9422 -0.5164
H 3.6714 -1.8892 2.2943
H -0.3362 2.3445 -0.7708
H -0.9011 -0.3473 -3.7722
H -3.5454 -0.5992 -1.5643
H 3.2541 -0.5300 0.3546
C 0.2285 0.9579 0.7702
H -1.3167 2.4394 0.7114
C -1.5989 0.4022 -1.7118
H 2.6776 -1.8934 3.6270
C 2.0975 -0.6160 2.1614
C 0.9137 -0.2074 2.7801
H 0.7200 -0.4931 3.8059
H 1.6006 0.8303 -0.8691
H -3.3548 -1.7016 -3.7573
C 2.3377 -0.2243 0.8427
C -0.0036 0.5687 2.0886
C -0.7877 1.7731 0.0357
SMILES: Nc1ccc(COC(=O)/C=C\O)cc1

31
C15H9ClN2O4
C -1.1728 1.3024 2.1924
Cl 0.1466 -0.8303 -6.5518
C -1.2561 4.4729 3.9529
H 3.0159 0.4173 -2.8576
C 2.1349 -0.1102 -3.1969
H 0.4749 -1.6799 3.4175
C 0.6418 -0.8007 -4.9008
C -1.9428 3.5613 3.1153
C -1.0479 2.5530 2.9649
H -0.4827 0.1619 -0.3261
C -0.0987 -1.4711 -3.9527
C 0.3649 -1.4047 -2.6346
H 0.6946 -3.8839 2.2721
H -0.9920 -2.0232 -4.1980
O -0.0565 0.5576 2.2883
C 0.2380 -3.0939 0.3334
C 0.4381 -3.0007 1.7061
O -0.3698 -2.0983 -1.7274
C -0.0870 -1.9516 -0.3789
H -2.9262 3.6264 2.6900
H 0.3293 -4.0343 -0.1891
O -2.1614 1.0229 1.5731
H 2.3758 0.4343 -5.2653
C -0.2240 -0.7181 0.2404
N 1.4407 -0.7546 -2.2463
N -0.0605 4.0421 4.2711
H -1.5836 5.4240 4.3364
C -0.0170 -0.6604 1.6070
C 0.3145 -1.7788 2.3546
O 0.0809 2.8155 3.6437
C 1.7881 -0.0968 -4.5338
SMILES: O=C(Oc1cccc(Oc2cc(Cl)ccn2)c1)c1ccno1